# Enthalpies of isomers, computed (isolated molecules, 298.15 K)

## C7H12ClNO (±0.8 kJ/mol)

| isomer | ΔH relative to the lowest isomer listed (kJ/mol) |
| --- | --- |
| CN(C)CC(=O)/C=C\CCl | 4 |
| CN(C)CC(=O)/C=C/CCl | 0 |

## C6H9N (±0.7 kJ/mol)

| isomer | ΔH relative to the lowest isomer listed (kJ/mol) |
| --- | --- |
| CC#CC/C=N\C | 14 |
| CC#CC/C=N/C | 0 |

## C13H14N2 (±1 kJ/mol)

| isomer | ΔH relative to the lowest isomer listed (kJ/mol) |
| --- | --- |
| N#CC/C=C(/c1ccc(N)cc1)C1CC1 | 1 |
| N#CC/C=C(\c1ccc(N)cc1)C1CC1 | 0 |

## C16H32N4OS (±4 kJ/mol)

| isomer | ΔH relative to the lowest isomer listed (kJ/mol) |
| --- | --- |
| C1CC[C@H](NC[C@H]2CCCCN2CS[C@@H]2CCNCN2)OC1 | 29 |
| ON[C@H]1SCCCN[C@]2(N[C@@H]3CCCNC3)CCCCC[C@H]12 | 187 |
| CCCC(=O)N[C@]1(NC)CCC[C@H]2[C@@H](CCC[C@H]2NN)CS1 | 0 |